Bond dissociation enthalpy by substituent, calculated (isolated molecules, 298.15 K, machine-learned potential, ±1.9 kJ/mol)

substituent	molecule	product	bond dissociation enthalpy (kJ/mol)
ethynyl	C#CCCCCCCO	C#CCCCC[CH]CO + [H]	415
acetoxy	CC(=O)OCCCCCCO	CC(=O)OCCCC[CH]CO + [H]	415
formyl	O=CCCCCCCO	O=CCCCC[CH]CO + [H]	408
fluoro	OCCCCCCF	OC[CH]CCCCF + [H]	416
chloro	OCCCCCCCl	OC[CH]CCCCCl + [H]	417
vinyl	C=CCCCCCCO	C=CCCCC[CH]CO + [H]	419
hydroxymethyl	OCCCCCCCO	OC[CH]CCCCCO + [H]	416
tert-butyl	CC(C)(C)CCCCCCO	CC(C)(C)CCCC[CH]CO + [H]	418
methyl	CCCCCCCO	CCCCC[CH]CO + [H]	418
cyclopropyl	OCCCCCCC1CC1	OC[CH]CCCCC1CC1 + [H]	418
amino	NCCCCCCO	NCCCC[CH]CO + [H]	414
benzyl	OCCCCCCCc1ccccc1	OC[CH]CCCCCc1ccccc1 + [H]	409
acetamido	CC(=O)NCCCCCCO	CC(=O)NCCCC[CH]CO + [H]	406
methylsulfonyl	CS(=O)(=O)CCCCCCO	CS(=O)(=O)CCCC[CH]CO + [H]	404
methylthio	CSCCCCCCO	CSCCCC[CH]CO + [H]	417
carboxy	O=C(O)CCCCCCO	O=C(O)CCCC[CH]CO + [H]	407
trifluoromethyl	OCCCCCCC(F)(F)F	OC[CH]CCCCC(F)(F)F + [H]	417
ethyl	CCCCCCCCO	CCCCCC[CH]CO + [H]	415
nitro	O=[N+]([O-])CCCCCCO	O=[N+]([O-])CCCC[CH]CO + [H]	416
isopropyl	CC(C)CCCCCCO	CC(C)CCCC[CH]CO + [H]	414
hydroxy	OCCCCCCO	OC[CH]CCCCO + [H]	411
mercapto	OCCCCCCS	OC[CH]CCCCS + [H]	414
carbamoyl	NC(=O)CCCCCCO	NC(=O)CCCC[CH]CO + [H]	413
aminomethyl	NCCCCCCCO	NCCCCC[CH]CO + [H]	415
methoxy	COCCCCCCO	COCCCC[CH]CO + [H]	410
phenyl	OCCCCCCc1ccccc1	OC[CH]CCCCc1ccccc1 + [H]	411
bromo	OCCCCCCBr	OC[CH]CCCCBr + [H]	415
methoxycarbonyl	COC(=O)CCCCCCO	COC(=O)CCCC[CH]CO + [H]	415
dimethylamino	CN(C)CCCCCCO	CN(C)CCCC[CH]CO + [H]	408
acetyl	CC(=O)CCCCCCO	CC(=O)CCCC[CH]CO + [H]	406
cyano	N#CCCCCCCO	N#CCCCC[CH]CO + [H]	412

substituent	molecule	product	bond dissociation enthalpy (kJ/mol)
formyl	O=CCCC=O	O=C[CH]CC=O + [H]	385
2-hydroxyethyl	O=CCCCCO	O=C[CH]CCCO + [H]	366
trifluoromethoxy	O=CCCOC(F)(F)F	O=C[CH]COC(F)(F)F + [H]	389
chloro	O=CCCCl	O=C[CH]CCl + [H]	386
nitro	O=CCC[N+](=O)[O-]	O=C[CH]C[N+](=O)[O-] + [H]	392
4-nitrophenyl	O=CCCc1ccc([N+](=O)[O-])cc1	O=C[CH]Cc1ccc([N+](=O)[O-])cc1 + [H]	381
vinyl	C=CCCC=O	C=CC[CH]C=O + [H]	381
hydroperoxy	O=CCCOO	O=C[CH]COO + [H]	381
methylsulfinyl	CS(=O)CCC=O	CS(=O)C[CH]C=O + [H]	375
2-thienyl	O=CCCc1cccs1	O=C[CH]Cc1cccs1 + [H]	382
phenyl	O=CCCc1ccccc1	O=C[CH]Cc1ccccc1 + [H]	379
ethynyl	C#CCCC=O	C#CC[CH]C=O + [H]	385
methyl	CCCC=O	CC[CH]C=O + [H]	379
4-methylphenyl	Cc1ccc(CCC=O)cc1	Cc1ccc(C[CH]C=O)cc1 + [H]	378
cyclobutyl	O=CCCC1CCC1	O=C[CH]CC1CCC1 + [H]	377
4-chlorophenyl	O=CCCc1ccc(Cl)cc1	O=C[CH]Cc1ccc(Cl)cc1 + [H]	379
carbamoyl	NC(=O)CCC=O	NC(=O)C[CH]C=O + [H]	377
4-pyridyl	O=CCCc1ccncc1	O=C[CH]Cc1ccncc1 + [H]	380
carboxymethyl	O=CCCCC(=O)O	O=C[CH]CCC(=O)O + [H]	381
dimethoxyphosphoryl	COP(=O)(CCC=O)OC	COP(=O)(C[CH]C=O)OC + [H]	375
methylsulfonyl	CS(=O)(=O)CCC=O	CS(=O)(=O)C[CH]C=O + [H]	380
hydroxy	O=CCCO	O=C[CH]CO + [H]	388
H	propanal (CCC=O)	C[CH]C=O + [H]	377
phosphono	O=CCCP(=O)(O)O	O=C[CH]CP(=O)(O)O + [H]	380
dimethylphosphino	CP(C)CCC=O	CP(C)C[CH]C=O + [H]	368